# Computed heats of reaction (gas phase, 298.15 K, machine-learned potential, ±0.8 kcal/mol)

| reaction | type | ΔH (kcal/mol) |
| --- | --- | --- |
| N#CCOC(=O)c1cccc([N+](=O)[O-])c1 + chlorine (ClCl) -> N#CCOC(=O)c1ccc(Cl)c([N+](=O)[O-])c1 + hydrogen chloride (Cl) | chlorination of the aromatic ring | -22.0 |
| N#CCOC(=O)c1cccc([N+](=O)[O-])c1 + nitric acid (O[N+](=O)[O-]) -> N#CCOC(=O)c1ccc([N+](=O)[O-])c([N+](=O)[O-])c1 + water (O) | nitration of the aromatic ring with nitric acid | -17.4 |
| N#CCOC(=O)c1cccc([N+](=O)[O-])c1 + methane (C) -> hydrogen cyanide (C#N) + CCOC(=O)c1cccc([N+](=O)[O-])c1 | exchange of groups with methane | 1.2 |
| N#CCOC(=O)c1cccc([N+](=O)[O-])c1 + nitric acid (O[N+](=O)[O-]) -> N#CCOC(=O)c1cc([N+](=O)[O-])cc([N+](=O)[O-])c1 + water (O) | nitration of the aromatic ring with nitric acid | -25.6 |
| N#CCOC(=O)c1ccccc1 + chlorine (ClCl) -> N#CCOC(=O)c1ccc(Cl)cc1 + hydrogen chloride (Cl) | chlorination of the aromatic ring | -29.0 |
| N#CCOC(=O)c1ccccc1 + chlorine (ClCl) -> N#CCOC(=O)c1cccc(Cl)c1 + hydrogen chloride (Cl) | chlorination of the aromatic ring | -28.4 |
| N#CCOC(=O)c1ccccc1 + chlorine (ClCl) -> N#CC(Cl)OC(=O)c1ccccc1 + hydrogen chloride (Cl) | chlorination of a saturated carbon | -24.3 |
| N#CCOC(=O)c1ccccc1 + methane (C) -> acetonitrile (CC#N) + methoxycarbonylbenzene (COC(=O)c1ccccc1) | exchange of groups with methane | -2.6 |
| N#Cc1cccc(C(=O)OCBr)c1 + nitric acid (O[N+](=O)[O-]) -> N#Cc1cccc(C(=O)OCBr)c1[N+](=O)[O-] + water (O) | nitration of the aromatic ring with nitric acid | -15.6 |
| N#Cc1cccc(C(=O)OCBr)c1 + chlorine (ClCl) -> N#Cc1cc(C(=O)OCBr)ccc1Cl + hydrogen chloride (Cl) | chlorination of the aromatic ring | -26.9 |
| N#Cc1cccc(C(=O)OCBr)c1 + chlorine (ClCl) -> N#Cc1cccc(C(=O)OC(Cl)Br)c1 + hydrogen chloride (Cl) | chlorination of a saturated carbon | -24.5 |
| N#Cc1cccc(C(=O)OCBr)c1 + hydrogen chloride (Cl) -> N#Cc1cccc(C(=O)OCCl)c1 + hydrogen bromide (Br) | exchange of bromine for chlorine | 1.7 |